**Computed tautomers (gas phase, 298.15 K, ±2 kJ/mol)**

| tautomer A | tautomer B | ΔH (A to B) (kJ/mol) | ΔG (A to B) (kJ/mol) |
| --- | --- | --- | --- |
| CC(C)C=C(O)c1cccc(C=O)c1 | CC(C)CC(=O)c1cccc(C=O)c1 | -46 | -44 |
| C#CC1CCCCC1=C(N)O | C#CC1CCCCC1C(N)=O | -101 | -102 |
| C#CC1CCCCC1C(=N)O | C#CC1CCCCC1C(N)=O | -49 | -51 |
| OC=C1CCC(C(F)(F)F)C1 | O=CC1CCC(C(F)(F)F)C1 | -29 | -28 |